# Computed enthalpies of isomers (isolated molecules, 298.15 K)

## C14H21BO2SSi (±0.013 eV)

isomer: enthalpy above the lowest of these (eV)
C[Si](C)(C)[C@@H]1SC[C@@H](B(O)O)c2c1ccc1c2CC1: 0.000
C[Si](C)(C)[C@@H]1SC[C@H](B(O)O)c2c1ccc1c2CC1: 0.031

## C6H10ClNO2 (±0.02 eV)

O=C(O)[C@@H]1CCC[C@@H](Cl)N1: 0.000
CC(=O)CC[C@@H](Cl)C(N)=O: 0.114
CC(=O)N[C@@H]1CO[C@H](Cl)C1: 0.553
CC(=O)N/C=C\[C@@H](O)CCl: 0.823
C=C[C@@H](N)OC(=O)CCCl: 1.043
CC(=O)COC(=N)CCCl: 1.166
O=C(NCC1CC1)OCCl: 1.344
CN(C)/C=C/C(=O)OCCl: 1.368
O=C(CCCl)NC[C@@H]1CO1: 1.663
N[C@@H](C(=O)OCCl)C1CC1: 1.678
O=C1C[C@@H](CO)CCN1Cl: 1.698
COC/C=N\C(=O)CCCl: 1.896

## C7H6BrN (±0.018 eV)

Br/C=C/c1ccncc1: 0.000
N#C/C=C/C=C/C=C\Br: 0.907

## C7H12O4S (±0.01 eV)

COC/C=C/[C@@H](C=O)S(C)(=O)=O: 0.000
COC/C=C\[C@@H](C=O)S(C)(=O)=O: 0.023

## C10H19N5O2S (±0.012 eV)

CN[C@@H](CO)[C@](O)(c1nnns1)[C@@]1(C)CCNC1: 0.000
CN[C@@H](CO)[C@](O)(c1nnns1)[C@]1(C)CCNC1: 0.032
CN[C@@H](CO)[C@@](O)(c1nnns1)[C@@]1(C)CCNC1: 0.096
CN[C@@H](CO)[C@@](O)(c1nnns1)[C@]1(C)CCNC1: 0.153

## C6H11NO2Si (±0.009 eV)

C=C[C@@H](N/C=C/[SiH3])C(=O)O: 0.000
C=C[C@@H](N/C=C\[SiH3])C(=O)O: 0.073

## C11H20 (±0.02 eV)

CC[C@@H]1CC[C@@H]2CCCC[C@H]21: 0.000
CC[C@@H]1CCC[C@@H]2CCC[C@H]21: 0.023
C1CC[C@@H]2CCCC[C@H]2CC1: 0.107
C[C@@]12CCCCC[C@@H]1CCC2: 0.189
C[C@@H]1CCCC[C@@H]2CCC[C@H]21: 0.206
C=C[C@H]1CC[C@H](C(C)C)CC1: 0.640
C=C[C@@H]1CCC[C@H](C(C)C)C1: 0.640
CC(C)[C@@H]1CCC[C@@H]2CC[C@@H]21: 0.869
C=C[C@@H](C)C[C@@H](C=C)C(C)C: 1.466
CC(C)CC#CCC(C)(C)C: 1.581
CC(C)CC=C=CC(C)(C)C: 1.656
C1CC(CCCC2CCC2)C1: 1.954

## C6H10N2O (±0.018 eV)

CC[C@@](N)(C#N)CC=O: 0.000
C/N=C(\CCC#N)OC: 0.398
CCc1cc(OC)[nH]n1: 0.453
CN(C)c1c[nH]cc1O: 0.530
C#CCC(=O)N(C)CN: 1.196
CON1CC[C@@H](C#N)C1: 1.763